Calculated enthalpies of homolysis (isolated molecules, 298.15 K, from a machine-learned potential, ±2 kJ/mol):

Nc1csc(C2CC2)n1

| bond | radicals formed | enthalpy of homolysis (kJ/mol) |
| --- | --- | --- |
| C-N | [NH2] + [c]1csc(C2CC2)n1 | 446.8 |
| C-C | Nc1cs[c]n1 + [CH]1CC1 | 481.8 |
| N-H | [NH]c1csc(C2CC2)n1 + [H] | 367.0 |
| C-H | Nc1[c]sc(C2CC2)n1 + [H] | 476.7 |
| C-H | Nc1csc([C]2CC2)n1 + [H] | 404.7 |
| C-H | Nc1csc(C2[CH]C2)n1 + [H] | 455.4 |

CC(C)(C)n1nnc(C(=O)Nc2csnn2)n1

| bond | radicals formed | enthalpy of homolysis (kJ/mol) |
| --- | --- | --- |
| C-C | [CH3] + C[C](C)n1nnc(C(=O)Nc2csnn2)n1 | 347.4 |
| C-N | C[C](C)C + O=C(Nc1csnn1)C1=N[N]N=N1 | 441.2 |
| C-C | CC(C)(C)n1n[c]nn1 + O=[C]Nc1csnn1 | 463.9 |
| C-N | CC(C)(C)n1nnc([C]=O)n1 + [NH]c1csnn1 | 378.7 |
| C-N | CC(C)(C)n1nnc(C([NH])=O)n1 + [c]1csnn1 | 505.7 |
| C-H | [CH2]C(C)(C)n1nnc(C(=O)Nc2csnn2)n1 + [H] | 434.8 |
| N-H | CC(C)(C)n1nnc(C(=O)[N]c2csnn2)n1 + [H] | 438.6 |
| C-H | CC(C)(C)n1nnc(C(=O)Nc2[c]snn2)n1 + [H] | 500.8 |

CCc1cc(F)c(OC(C)=O)o1

| bond | radicals formed | enthalpy of homolysis (kJ/mol) |
| --- | --- | --- |
| C-C | [CH3] + [CH2]c1cc(F)c(OC(C)=O)o1 | 310.9 |
| C-C | [CH2]C + CC(=O)Oc1o[c]cc1F | 471.1 |
| C-F | CCc1c[c]c(OC(C)=O)o1 + [F] | 530.6 |
| C-O | CCc1cc(F)[c]o1 + CC([O])=O | 444.2 |
| C-O | CCc1cc(F)c([O])o1 + C[C]=O | 216.0 |
| C-C | CCc1cc(F)c(O[C]=O)o1 + [CH3] | 406.2 |
| C-H | [CH2]Cc1cc(F)c(OC(C)=O)o1 + [H] | 427.6 |
| C-H | C[CH]c1cc(F)c(OC(C)=O)o1 + [H] | 351.7 |
| C-H | CCc1[c]c(F)c(OC(C)=O)o1 + [H] | 507.4 |
| C-H | [CH2]C(=O)Oc1oc(CC)cc1F + [H] | 412.6 |